Bond lengths and angles, computed (isolated molecules, atoms numbered as in the SMILES, hydrogens last)

CO[C@@H]1CN[C@H](S(C)(=O)=O)[C@H]1OC(F)(F)F:

bond	length (Å)
C1-O2	1.415
O2-C3	1.397
C3-C4	1.519
C4-N5	1.463
N5-C6	1.442
C6-S7	1.822
S7-C8	1.766
S7=O9	1.437
S7=O10	1.437
C6-C11	1.535
C11-O12	1.442
O12-C13	1.336
C13-F14	1.345
C13-F15	1.339
C13-F16	1.317
C11-C3	1.542

angle	value (degrees)
C1-O2-C3	112.8
O2-C3-C4	110.2
O2-C3-C11	114.4
C4-C3-C11	104.2
C3-C4-N5	101.4
C4-N5-C6	107.4
N5-C6-S7	109.5
N5-C6-C11	104.6
S7-C6-C11	112.0
C6-S7-C8	105.6
C6-S7-O9	108.9
C6-S7-O10	105.4
C8-S7-O9	108.2
C8-S7-O10	108.2

CO[C@@H]1CN[C@@H]1/N=C/NNc1cncnc1:

bond	length (Å)
C1-O2	1.411
O2-C3	1.391
C3-C4	1.527
C4-N5	1.485
N5-C6	1.471
C6-N7	1.442
N7=C8	1.268
C8-N9	1.381
N9-N10	1.402
N10-C11	1.408
C11:C12	1.392
C12:N13	1.330
N13:C14	1.334
C14:N15	1.330
N15:C16	1.334
C6-C3	1.558
C16:C11	1.390

angle	value (degrees)
C1-O2-C3	111.6
O2-C3-C4	115.8
O2-C3-C6	119.3
C4-C3-C6	86.1
C3-C4-N5	87.7
C4-N5-C6	90.9
N5-C6-N7	112.8
N5-C6-C3	87.0
N7-C6-C3	110.7
C6-N7-C8	116.9
N7-C8-N9	121.4
C8-N9-N10	116.3
N9-N10-C11	113.8
N10-C11-C12	120.2

CO[C@@H]1CN[C@@H]1/N=C\NNc1cncnc1:

bond	length (Å)
C1-O2	1.420
O2-C3	1.399
C3-C4	1.529
C4-N5	1.485
N5-C6	1.500
C6-N7	1.424
N7=C8	1.274
C8-N9	1.378
N9-N10	1.392
N10-C11	1.401
C11:C12	1.395
C12:N13	1.328
N13:C14	1.335
C14:N15	1.329
N15:C16	1.337
C6-C3	1.560
C16:C11	1.393

angle	value (degrees)
C1-O2-C3	112.6
O2-C3-C4	109.9
O2-C3-C6	114.1
C4-C3-C6	86.3
C3-C4-N5	89.9
C4-N5-C6	90.2
N5-C6-N7	121.8
N5-C6-C3	88.2
N7-C6-C3	116.4
C6-N7-C8	123.2
N7-C8-N9	129.3
C8-N9-N10	116.0
N9-N10-C11	117.5
N10-C11-C12	120.2